Computed electron affinities of radicals (isolated molecules, 298.15 K, machine-learned potential, ±2 kJ/mol)

radical	anion	electron affinity (kJ/mol)
CC(=O)OCN=CCC[NH]	CC(=O)OCN=CCC[NH-]	110.8
CC(=O)[CH]CC(C)N(C)C	CC(=O)[CH-]CC(C)N(C)C	172.3
[CH2]C(=O)CCC(C)N(C)C	[CH2-]C(=O)CCC(C)N(C)C	177.5
[CH2]C(=O)NCC=CC(=O)CC1CC1	[CH2-]C(=O)NCC=CC(=O)CC1CC1	190.0
C#CCC1CC[C](c2ccco2)C1=O	C#CCC1CC[C-](c2ccco2)C1=O	190.8
[CH2]C(=O)OCN=CCCN	[CH2-]C(=O)OCN=CCCN	200.4
C#CC[C]1CCC(c2ccco2)C1=O	C#CC[C-]1CCC(c2ccco2)C1=O	200.5
[CH2]C(=O)c1ccc(S)cn1	[CH2-]C(=O)c1ccc(S)cn1	207.6
CC(=O)NCC=CC(=O)[CH]C1CC1	CC(=O)NCC=CC(=O)[CH-]C1CC1	236.0
[O]c1sccc1C=NO	[O-]c1sccc1C=NO	237.1
[O]CCn1cc(F)cn1	[O-]CCn1cc(F)cn1	248.5
FC(F)(F)COc1cccc([S])c1	FC(F)(F)COc1cccc([S-])c1	254.8
[NH]C(=O)N1CCN(Cl)CC1	[NH-]C(=O)N1CCN(Cl)CC1	283.5
CC(=O)c1ccc([S])cn1	CC(=O)c1ccc([S-])cn1	292.2
[C]#Cc1csc(OC)n1	[C-]#Cc1csc(OC)n1	305.2
CC(=O)[N]CC=CC(=O)CC1CC1	CC(=O)[N-]CC=CC(=O)CC1CC1	308.3
[C]#CCC1CCC(c2ccco2)C1=O	[C-]#CCC1CCC(c2ccco2)C1=O	317.3
[O]C(=O)c1cccc(C=CCCl)c1	O=C([O-])c1cccc(C=CCCl)c1	365.2
[O]S(=O)(=O)OC1CCCC1Br	O=S(=O)([O-])OC1CCCC1Br	485.6